Conformers, computed (isolated molecules, atoms numbered as in the SMILES, hydrogens last, ±0.4 kJ/mol)

COC/C=C/C=C/CO:

conformer: shape | relative energy (kJ/mol)
1: C1-O2-C3-C4 -180°; O2-C3-C4-C5 -1°; C4-C5-C6-C7 179°; C6-C7-C8-O9 -120°; C7-C8-O9-H21 53° | 0.0
2: C1-O2-C3-C4 -70°; O2-C3-C4-C5 122°; C4-C5-C6-C7 179°; C6-C7-C8-O9 -120°; C7-C8-O9-H21 55° | 0.1
3: C1-O2-C3-C4 70°; O2-C3-C4-C5 -122°; C4-C5-C6-C7 180°; C6-C7-C8-O9 -121°; C7-C8-O9-H21 56° | 0.2
4: C1-O2-C3-C4 -178°; O2-C3-C4-C5 -126°; C4-C5-C6-C7 179°; C6-C7-C8-O9 -120°; C7-C8-O9-H21 54° | 1.2
5: C1-O2-C3-C4 -81°; O2-C3-C4-C5 -10°; C4-C5-C6-C7 -180°; C6-C7-C8-O9 -120°; C7-C8-O9-H21 55° | 2.7

COC/C=C/C=C\CO:

1: C1-O2-C3-C4 -180°; O2-C3-C4-C5 0°; C4-C5-C6-C7 -180°; C6-C7-C8-O9 -119°; C7-C8-O9-H21 55° | 0.0
2: C1-O2-C3-C4 -70°; O2-C3-C4-C5 122°; C4-C5-C6-C7 -179°; C6-C7-C8-O9 -122°; C7-C8-O9-H21 55° | 1.2
3: C1-O2-C3-C4 82°; O2-C3-C4-C5 9°; C4-C5-C6-C7 -179°; C6-C7-C8-O9 -121°; C7-C8-O9-H21 54° | 3.1
4: C1-O2-C3-C4 69°; O2-C3-C4-C5 -120°; C4-C5-C6-C7 180°; C6-C7-C8-O9 55°; C7-C8-O9-H21 45° | 4.8
5: C1-O2-C3-C4 180°; O2-C3-C4-C5 -2°; C4-C5-C6-C7 179°; C6-C7-C8-O9 -136°; C7-C8-O9-H21 -176° | 5.1